# Conformers, computed (gas phase, atoms numbered as in the SMILES, hydrogens last, ±0.004 eV)

## FC(F)(F)c1ccc(CO/C=C\C2CC2)cc1

conformer: shape | energy above the lowest (eV)
1: F1-C2-C5-C6 95°; C7-C8-C9-O10 -16°; C8-C9-O10-C11 -75°; C9-O10-C11-C12 152°; C11-C12-C13-C14 -144° | 0.000
2: F1-C2-C5-C6 -137°; C7-C8-C9-O10 -15°; C8-C9-O10-C11 -74°; C9-O10-C11-C12 153°; C11-C12-C13-C14 -144° | 0.000
3: F1-C2-C5-C6 -44°; C7-C8-C9-O10 -26°; C8-C9-O10-C11 -70°; C9-O10-C11-C12 160°; C11-C12-C13-C14 -147° | 0.001
4: F1-C2-C5-C6 -97°; C7-C8-C9-O10 156°; C8-C9-O10-C11 -70°; C9-O10-C11-C12 163°; C11-C12-C13-C14 -143° | 0.001

## CC(C)(C)[C@H]1C(=O)NC(=O)[C@@H]1CCO

1: C1-C2-C5-C6 -178°; C9-C11-C12-C13 51°; C11-C12-C13-O14 46°; C12-C13-O14-H31 -83°; hydrogen bond O14-H···O10 2.14 Å | 0.000
2: C1-C2-C5-C6 -53°; C9-C11-C12-C13 71°; C11-C12-C13-O14 -79°; C12-C13-O14-H31 58°; hydrogen bond O14-H···O10 1.88 Å | 0.001
3: C1-C2-C5-C6 69°; C9-C11-C12-C13 -71°; C11-C12-C13-O14 46°; C12-C13-O14-H31 57° | 0.018
4: C1-C2-C5-C6 63°; C9-C11-C12-C13 168°; C11-C12-C13-O14 -60°; C12-C13-O14-H31 -67° | 0.054
5: C1-C2-C5-C6 -176°; C9-C11-C12-C13 -45°; C11-C12-C13-O14 -56°; C12-C13-O14-H31 176° | 0.062